# Calculated conformers (gas phase, atoms numbered as in the SMILES, hydrogens last, machine-learned potential, ±0.4 kJ/mol)

## O=C(O)N(CO)c1cccs1

conformer	shape	energy above the lowest (kJ/mol)
1	O1-C2-O3-H12 0°; O1-C2-N4-C5 -3°; C2-N4-C5-O6 -69°; N4-C5-O6-H15 72°; C2-N4-C7-C8 98°	0.00
2	O1-C2-O3-H12 -3°; O1-C2-N4-C5 176°; C2-N4-C5-O6 90°; N4-C5-O6-H15 -72°; C2-N4-C7-C8 -158°	5.26
3	O1-C2-O3-H12 0°; O1-C2-N4-C5 174°; C2-N4-C5-O6 -89°; N4-C5-O6-H15 -70°; C2-N4-C7-C8 -5°	13.54

## O=C(O)N(Cc1ccccc1)c1ccc(Cl)cc1

conformer	shape	energy above the lowest (kJ/mol)
1	O1-C2-O3-H19 0°; O1-C2-N4-C5 -6°; C2-N4-C5-C6 -94°; N4-C5-C6-C7 -100°; C2-N4-C12-C13 -111°	0.00
2	O1-C2-O3-H19 0°; O1-C2-N4-C5 2°; C2-N4-C5-C6 98°; N4-C5-C6-C7 -67°; C2-N4-C12-C13 88°	0.59
3	O1-C2-O3-H19 1°; O1-C2-N4-C5 0°; C2-N4-C5-C6 -94°; N4-C5-C6-C7 67°; C2-N4-C12-C13 115°	1.75
4	O1-C2-O3-H19 -1°; O1-C2-N4-C5 174°; C2-N4-C5-C6 -80°; N4-C5-C6-C7 -3°; C2-N4-C12-C13 -39°	3.13
5	O1-C2-O3-H19 0°; O1-C2-N4-C5 175°; C2-N4-C5-C6 -86°; N4-C5-C6-C7 14°; C2-N4-C12-C13 -38°	3.45

## O=C(O)N(Cc1ccccc1)c1ccc(F)cc1

conformer	shape	energy above the lowest (kJ/mol)
1	O1-C2-O3-H19 0°; O1-C2-N4-C5 -5°; C2-N4-C5-C6 -95°; N4-C5-C6-C7 -100°; C2-N4-C12-C13 73°	0.00
2	O1-C2-O3-H19 0°; O1-C2-N4-C5 4°; C2-N4-C5-C6 94°; N4-C5-C6-C7 103°; C2-N4-C12-C13 -81°	0.08
3	O1-C2-O3-H19 0°; O1-C2-N4-C5 -5°; C2-N4-C5-C6 -92°; N4-C5-C6-C7 -97°; C2-N4-C12-C13 -115°	0.21
4	O1-C2-O3-H19 1°; O1-C2-N4-C5 -174°; C2-N4-C5-C6 79°; N4-C5-C6-C7 -176°; C2-N4-C12-C13 -142°	4.57
5	O1-C2-O3-H19 0°; O1-C2-N4-C5 175°; C2-N4-C5-C6 -85°; N4-C5-C6-C7 -167°; C2-N4-C12-C13 142°	4.82

## O=C(O)N(Cl)C(F)(F)F

conformer	shape	energy above the lowest (kJ/mol)
1	O1-C2-O3-H10 0°; O1-C2-N4-Cl5 156°; C2-N4-C6-F7 -177°	0.00
2	O1-C2-O3-H10 0°; O1-C2-N4-Cl5 17°; C2-N4-C6-F7 -179°	1.44
3	O1-C2-O3-H10 178°; O1-C2-N4-Cl5 -154°; C2-N4-C6-F7 179°	12.68

## O=C(O)N(Cl)C1CC1

conformer	shape	energy above the lowest (kJ/mol)
1	O1-C2-O3-H9 0°; O1-C2-N4-Cl5 161°; C2-N4-C6-C7 -144°	0.00
2	O1-C2-O3-H9 -1°; O1-C2-N4-Cl5 -16°; C2-N4-C6-C7 -79°	1.81
3	O1-C2-O3-H9 -178°; O1-C2-N4-Cl5 157°; C2-N4-C6-C7 -149°	9.16
4	O1-C2-O3-H9 -179°; O1-C2-N4-Cl5 -15°; C2-N4-C6-C7 -151°	16.86
5	O1-C2-O3-H9 0°; O1-C2-N4-Cl5 0°; C2-N4-C6-C7 38°	26.96

## O=C(O)N(Cl)CCO

conformer	shape	energy above the lowest (kJ/mol)
1	O1-C2-O3-H9 1°; O1-C2-N4-Cl5 -165°; C2-N4-C6-C7 -77°; N4-C6-C7-O8 78°; C6-C7-O8-H14 -25°; hydrogen bond O8-H···O1 1.98 Å	0.00
2	O1-C2-O3-H9 0°; O1-C2-N4-Cl5 167°; C2-N4-C6-C7 79°; N4-C6-C7-O8 179°; C6-C7-O8-H14 74°	4.85
3	O1-C2-O3-H9 0°; O1-C2-N4-Cl5 -173°; C2-N4-C6-C7 -80°; N4-C6-C7-O8 -70°; C6-C7-O8-H14 65°	4.85
4	O1-C2-O3-H9 1°; O1-C2-N4-Cl5 167°; C2-N4-C6-C7 80°; N4-C6-C7-O8 175°; C6-C7-O8-H14 174°	5.84
5	O1-C2-O3-H9 0°; O1-C2-N4-Cl5 -175°; C2-N4-C6-C7 -76°; N4-C6-C7-O8 -66°; C6-C7-O8-H14 169°	6.97